Binding of pairs of molecules, calculated (gas phase, best geometry found, against the relaxed molecules far apart, machine-learned potential, ±0.1 kcal/mol)

pair,energy gained on contact (kcal/mol)
CNC(C)=O (N-methylacetamide) with [SiH4],3.1
CN (methylamine) with Clc1ccccc1 (chlorobenzene),3.3
COCCBr with S (hydrogen sulfide),3.4
C=C[C@@H](F)C=O with Clc1ccccc1 (chlorobenzene),4.6
C[P@@H]C(C)=O with CSC (dimethyl sulfide),5.5
O/N=C/C[SiH3] with Br (hydrogen bromide),6.2
CC(=O)[N+](=O)[O-] with c1ccccc1 (benzene),6.2
FN1C=CCC1 with CC(N)=O (acetamide),6.8
BrCCBr with O=c1cccc[nH]1 (2-pyridone),7.8
CC[C@@H](C)C#N with CC(N)=O (acetamide),8.8
O=C(O)C=S with O=c1cccc[nH]1 (2-pyridone),18.7
[F-] (fluoride) with FC(F)F (fluoroform),27.3